Relaxed molecules: calculated positions (Å); atoms in the order of the SMILES, hydrogens last

C=CC[C@@H]1O[C@@H]1CO

atom	x (Å)	y (Å)	z (Å)
C1	1.245	-0.701	-2.732
C2	0.906	-0.635	-1.446
C3	0.822	0.634	-0.654
C4	-0.600	0.917	-0.245
O5	-0.812	1.667	0.955
C6	-1.263	0.301	0.907
C7	-0.583	-0.627	1.867
O8	-1.008	-0.376	3.195
H9	1.506	0.189	-3.289
H10	1.277	-1.644	-3.257
H11	0.647	-1.548	-0.919
H12	1.444	0.573	0.239
H13	1.191	1.470	-1.250
H14	-1.247	1.220	-1.062
H15	-2.343	0.209	0.880
H16	0.501	-0.539	1.782
H17	-0.865	-1.656	1.646
H18	-0.814	0.545	3.384

Bonds of each atom but hydrogen, with their lengths:
C1: C2 1.332, H9 1.082, H10 1.080
C2: C1 1.332, C3 1.498, H11 1.086
C3: C2 1.498, C4 1.506, H12 1.090, H13 1.091
C4: C3 1.506, O5 1.431, C6 1.465, H14 1.085
O5: C4 1.431, C6 1.439
C6: C4 1.465, O5 1.439, C7 1.498, H15 1.084
C7: C6 1.498, O8 1.417, H16 1.091, H17 1.090
O8: C7 1.417, H18 0.960

Double bond: C1=C2

COO[C@@H]1CCC[C@@H](Cl)C1

atom	x (Å)	y (Å)	z (Å)
C1	-0.239	-1.502	3.146
O2	-0.880	-0.936	2.021
O3	0.167	-0.823	1.018
C4	0.192	0.547	0.617
C5	-1.100	0.951	-0.077
C6	-1.305	0.169	-1.369
C7	-0.108	0.330	-2.304
C8	1.160	-0.118	-1.603
Cl9	2.574	0.116	-2.686
C10	1.394	0.652	-0.314
H11	-1.025	-1.605	3.891
H12	0.546	-0.845	3.520
H13	0.176	-2.480	2.905
H14	0.357	1.161	1.506
H15	-1.934	0.801	0.607
H16	-1.042	2.021	-0.296
H17	-2.211	0.508	-1.871
H18	-1.445	-0.887	-1.132
H19	-0.243	-0.243	-3.221
H20	0.005	1.380	-2.588
H21	1.125	-1.187	-1.404
H22	2.289	0.287	0.188
H23	1.549	1.705	-0.555

Bonds of each atom but hydrogen, with their lengths:
C1: O2 1.413, H11 1.088, H12 1.090, H13 1.089
O2: C1 1.413, O3 1.454
O3: O2 1.454, C4 1.428
C4: O3 1.428, C5 1.521, C10 1.524, H14 1.093
C5: C4 1.521, C6 1.524, H15 1.089, H16 1.094
C6: C5 1.524, C7 1.527, H17 1.090, H18 1.091
C7: C6 1.527, C8 1.517, H19 1.090, H20 1.094
C8: C7 1.517, Cl9 1.796, C10 1.520, H21 1.088
Cl9: C8 1.796
C10: C4 1.524, C8 1.520, H22 1.089, H23 1.091

C8 [C@@H]: H21, Cl9, C10 clockwise seen from C7